Calculated enthalpies of isomers (isolated molecules, 298.15 K)

C6H7FN2O (±0.009 eV):

isomer: ΔH relative to the lowest isomer listed (eV)
- C#C[C@@]1(F)CCN1/C=N\O: 0.000
- C#C[C@@]1(F)CCN1/C=N/O: 0.022

C12H11NO2 (±0.011 eV):

- C#C[C@@H]1C(=O)N[C@@H]1c1ccc(OC)cc1: 0.022
- C#C[C@@H]1C(=O)N[C@H]1c1ccc(OC)cc1: 0.000

C5H10N2 (±0.014 eV):

- C=CC/C(N)=N/C: 0.652
- CC(C)(C#N)CN: 0.000

C12H24N2O (±0.011 eV):

- CC(C)[C@@H]1C[C@H](C(N)=O)CC[C@H]1N(C)C: 0.000
- CC(C)[C@@H]1C[C@@H](C(N)=O)CC[C@H]1N(C)C: 0.178
- CC(C)[C@@H]1C[C@H](C(N)=O)CC[C@@H]1N(C)C: 0.157
- CC(C)[C@@H]1C[C@@H](C(N)=O)CC[C@@H]1N(C)C: 0.186

C11H11FO3S (±0.03 eV):

- C[S@@](=O)CC(=O)/C=C(\O)c1ccc(F)cc1: 1.058
- CSCC(=O)OC(=O)Cc1ccc(F)cc1: 0.000

C11H20O (±0.01 eV):

- OCC[C@@H]1CCCC[C@@H]2CC[C@@H]12: 0.044
- OCC[C@@H]1CCCC[C@H]2CC[C@H]12: 0.094
- OCC[C@@H]1CCCC[C@@H]2CC[C@H]12: 0.133
- OCC[C@@H]1CCCC[C@H]2CC[C@@H]12: 0.000

C10H19N (±0.009 eV):

- C=C[C@@H](C)C[C@H](C=C)N(C)C: 0.045
- C=C[C@@H](C)C[C@@H](C=C)N(C)C: 0.000

C17H22N4OS (±0.014 eV):

- O[C@@H](c1cn[nH]c1)c1ncccc1/C=N/[C@@H]1CCCCCCS1: 0.000
- O[C@@H](c1cn[nH]c1)c1ncccc1/C=N\[C@H]1CCCCCCS1: 0.317
- O[C@@H](c1cn[nH]c1)c1ncccc1/C=N/[C@H]1CCCCCCS1: 0.002
- O[C@@H](c1cn[nH]c1)c1ncccc1/C=N\[C@@H]1CCCCCCS1: 0.250